**Deprotonation enthalpies (computed, isolated molecules, 298.15 K, ±2 kJ/mol)**

C#CCC(C)=NC

ion formed,atom,deprotonation enthalpy (kJ/mol)
[C-]#CCC(C)=NC,C,1572

C=CC(Br)OC(=O)CCc1ccccc1

ion formed,atom,deprotonation enthalpy (kJ/mol)
C=CC(Br)OC(=O)[CH-]Cc1ccccc1,C,1487

CC(=O)NC(O)C(=O)OCBr

ion formed,atom,deprotonation enthalpy (kJ/mol)
CC(=O)[N-]C(O)C(=O)OCBr,N,1437
CC(=O)N[C-](O)C(=O)OCBr,C,1456
CC(=O)NC([O-])C(=O)OCBr,O,1460
[CH2-]C(=O)NC(O)C(=O)OCBr,C,1505